Computed conformers (isolated molecules, atoms numbered as in the SMILES, hydrogens last, ±0.1 kcal/mol)

**COCO[SiH2]CC#N**

conformer: shape | ΔE (kcal/mol)
- 1: C1-O2-C3-O4 72°; O2-C3-O4-Si5 50°; C3-O4-Si5-C6 163°; O4-Si5-C6-C7 178° | 0.00
- 2: C1-O2-C3-O4 -72°; O2-C3-O4-Si5 -53°; C3-O4-Si5-C6 -158°; O4-Si5-C6-C7 65° | 0.17
- 3: C1-O2-C3-O4 67°; O2-C3-O4-Si5 85°; C3-O4-Si5-C6 99°; O4-Si5-C6-C7 -59° | 0.50
- 4: C1-O2-C3-O4 69°; O2-C3-O4-Si5 80°; C3-O4-Si5-C6 -43°; O4-Si5-C6-C7 72° | 0.66
- 5: C1-O2-C3-O4 176°; O2-C3-O4-Si5 -50°; C3-O4-Si5-C6 83°; O4-Si5-C6-C7 175° | 1.13

**COCO[SiH2]CO**

- 1: C1-O2-C3-O4 69°; O2-C3-O4-Si5 85°; C3-O4-Si5-C6 -36°; O4-Si5-C6-O7 -51°; Si5-C6-O7-H17 64°; hydrogen bond O7-H···O2 1.97 Å | 0.00
- 2: C1-O2-C3-O4 -178°; O2-C3-O4-Si5 67°; C3-O4-Si5-C6 -81°; O4-Si5-C6-O7 66°; Si5-C6-O7-H17 -47°; hydrogen bond O7-H···O2 1.94 Å | 0.93
- 3: C1-O2-C3-O4 67°; O2-C3-O4-Si5 62°; C3-O4-Si5-C6 -75°; O4-Si5-C6-O7 -60°; Si5-C6-O7-H17 -177° | 1.22
- 4: C1-O2-C3-O4 -70°; O2-C3-O4-Si5 -69°; C3-O4-Si5-C6 75°; O4-Si5-C6-O7 170°; Si5-C6-O7-H17 174° | 1.75
- 5: C1-O2-C3-O4 178°; O2-C3-O4-Si5 74°; C3-O4-Si5-C6 -54°; O4-Si5-C6-O7 -46°; Si5-C6-O7-H17 62°; hydrogen bond O7-H···O2 2.03 Å | 1.85

**COCO[SiH2]COC**

- 1: C1-O2-C3-O4 67°; O2-C3-O4-Si5 61°; C3-O4-Si5-C6 -75°; O4-Si5-C6-O7 -59°; Si5-C6-O7-C8 -180° | 0.00
- 2: C1-O2-C3-O4 69°; O2-C3-O4-Si5 54°; C3-O4-Si5-C6 34°; O4-Si5-C6-O7 54°; Si5-C6-O7-C8 180° | 0.33
- 3: C1-O2-C3-O4 -70°; O2-C3-O4-Si5 -65°; C3-O4-Si5-C6 78°; O4-Si5-C6-O7 172°; Si5-C6-O7-C8 177° | 0.66
- 4: C1-O2-C3-O4 -68°; O2-C3-O4-Si5 -83°; C3-O4-Si5-C6 33°; O4-Si5-C6-O7 -69°; Si5-C6-O7-C8 173° | 1.08
- 5: C1-O2-C3-O4 68°; O2-C3-O4-Si5 57°; C3-O4-Si5-C6 157°; O4-Si5-C6-O7 -70°; Si5-C6-O7-C8 178° | 1.13